Calculated positions (Å) and forces (eV/Å, ±0.009), one bond to hydrogen stretched or pressed. Atoms in the order of the SMILES, hydrogens last

molecule,bond,relaxed length (Å),length (Å),"force on H, away from its neighbour (eV/Å)",energy above the relaxed shape (eV)
N#Cc1ccc([C@@H]2CC[C@H](C3CC3)C2=O)cc1,C13–H30,1.079,0.993,3.883,0.153

N#Cc1ccc([C@@H]2CC[C@H](C3CC3)C2=O)cc1

atom x y z Fx Fy Fz
N1 3.139 -4.165 3.598 0.005 -0.006 0.005
C2 2.420 -3.559 2.921 -0.007 0.013 -0.009
C3 1.531 -2.810 2.082 -0.020 -0.001 0.026
C4 0.348 -2.285 2.607 -0.003 -0.015 0.036
C5 -0.511 -1.568 1.790 0.005 0.015 -0.029
C6 -0.204 -1.351 0.442 -0.022 -0.008 0.025
C7 -1.150 -0.554 -0.416 0.003 -0.015 -0.004
C8 -0.787 -0.332 -1.884 0.028 -0.004 -0.019
C9 -1.600 0.906 -2.274 -0.035 0.006 -0.011
C10 -1.468 1.836 -1.063 0.012 -0.006 0.000
C11 -0.194 2.661 -1.114 -0.024 -0.023 0.055
C12 0.349 3.341 0.107 -0.054 -0.013 0.030
C13 1.102 2.191 -0.500 -3.165 -0.742 1.852
C14 -1.425 0.867 0.111 0.006 0.026 -0.015
O15 -1.597 1.160 1.268 -0.003 -0.004 0.022
C16 0.978 -1.886 -0.070 -0.014 0.015 -0.023
C17 1.842 -2.611 0.739 0.067 -0.030 -0.018
H18 0.107 -2.444 3.649 0.008 0.002 -0.026
H19 -1.420 -1.155 2.201 0.000 -0.004 0.001
H20 -2.135 -1.038 -0.377 0.007 0.002 0.004
H21 -1.002 -1.198 -2.507 0.000 0.009 0.011
H22 0.275 -0.102 -1.978 -0.017 -0.002 0.004
H23 -1.244 1.370 -3.191 0.005 -0.001 -0.005
H24 -2.647 0.633 -2.423 0.012 0.003 0.008
H25 -2.321 2.504 -0.942 -0.005 0.004 0.000
H26 -0.091 3.211 -2.041 0.005 0.000 -0.011
H27 0.754 4.334 -0.013 0.013 -0.007 -0.004
H28 -0.159 3.154 1.041 0.002 0.008 -0.018
H29 1.109 1.260 0.051 -0.056 -0.008 0.035
H30 1.942 2.384 -0.994 3.276 0.774 -1.936
H31 1.232 -1.749 -1.111 0.003 -0.001 0.005
H32 2.755 -3.025 0.334 -0.030 0.014 0.009